Distorted molecules, calculated forces (eV/Å, ±0.009) and positions (Å). Atoms in the order of the SMILES, hydrogens last

## O=N[C@@H](Cl)CCl

Energy above the relaxed shape: 0.54 eV

Forces:
O1 1.09 4.08 -0.52
N2 -1.12 -4.83 0.83
C3 -0.38 1.81 -2.71
Cl4 0.35 -0.14 0.10
C5 2.71 0.27 2.73
Cl6 -1.61 -0.35 1.22
H7 0.24 -1.49 1.05
H8 -1.04 -0.58 -0.89
H9 -0.24 1.23 -1.80

Positions:
O1 -1.12 -1.87 -1.14
N2 -0.72 -0.65 -1.21
C3 0.33 -0.44 -0.16
Cl4 1.76 -0.14 -1.17
C5 -0.03 0.82 0.51
Cl6 -1.41 0.55 1.48
H7 0.46 -1.26 0.45
H8 0.82 1.16 1.19
H9 -0.26 1.64 -0.08

Bond to hydrogen, length, relaxed length, force on H away from its neighbour:
C3–H7 1.03 1.08 1.84
C5–H8 1.14 1.08 -1.48
C5–H9 1.04 1.08 2.05

## C=CC/C=N/C(=O)CNC(C)=O

Energy above the relaxed shape: 7.93 eV

Forces:
C1 2.39 7.10 -1.70
C2 5.14 4.63 -1.55
C3 -8.25 -1.58 -4.87
C4 -2.85 -1.34 -1.61
N5 2.25 -0.50 0.71
C6 -1.52 3.52 6.93
O7 1.64 -1.82 -4.15
C8 -2.53 -24.38 -7.51
N9 3.50 3.50 0.73
C10 -5.43 -4.50 -2.64
C11 -2.58 0.14 0.71
O12 1.86 1.64 2.16
H13 0.29 -3.60 0.39
H14 -3.24 -2.27 1.18
H15 2.34 -4.77 -0.45
H16 1.18 0.71 3.17
H17 -0.56 -1.12 1.70
H18 0.81 3.27 2.89
H19 1.82 1.65 0.64
H20 0.40 18.31 4.66
H21 -0.30 0.28 -0.50
H22 0.28 -1.92 0.68
H23 0.22 0.18 -0.09
H24 3.16 2.86 -1.48

Positions:
C1 2.44 -1.08 0.24
C2 1.75 -2.17 0.53
C3 0.56 -2.25 1.12
C4 -0.21 -0.99 1.28
N5 -1.32 -0.61 0.68
C6 -1.88 0.58 1.15
O7 -2.28 0.78 2.38
C8 -2.20 1.78 0.25
N9 -1.52 1.30 -0.98
C10 -0.06 1.68 -0.96
C11 0.58 1.16 -2.22
O12 0.40 1.95 0.08
H13 2.04 0.12 0.28
H14 3.60 -0.78 -0.20
H15 2.35 -2.93 0.40
H16 -0.10 -2.81 0.08
H17 0.56 -2.89 1.94
H18 0.20 -0.63 2.12
H19 -3.30 1.35 -0.01
H20 -2.21 2.59 0.42
H21 -1.99 1.07 -1.83
H22 1.05 0.24 -2.11
H23 -0.14 1.13 -3.04
H24 1.35 1.78 -2.35

Bond to hydrogen, length, relaxed length, force on H away from its neighbour:
C1–H13 1.27 1.08 -3.49
C1–H14 1.28 1.08 -3.88
C2–H15 0.98 1.09 5.21
C3–H16 1.35 1.09 -3.31
C3–H17 1.04 1.10 2.03
C4–H18 1.00 1.09 3.93
C8–H19 1.21 1.09 -2.38
C8–H20 0.83 1.08 18.87
N9–H21 1.00 1.00 0.50
C11–H22 1.04 1.09 1.90
C11–H23 1.09 1.10 -0.08
C11–H24 1.00 1.09 4.41